Calculated positions (Å) and forces (eV/Å, ±0.009), a distorted molecule. Atoms in the order of the SMILES, hydrogens last

## CC(=O)O[C@@H](CCF)N=O

Energy above the relaxed shape: 0.150 eV

atom x y z Fx Fy Fz
C1 2.435 1.412 -0.639 -0.871 2.831 1.960
C2 0.958 1.440 -0.413 -0.023 0.108 0.040
O3 0.218 2.357 -0.634 -0.004 -0.019 -0.002
O4 0.527 0.245 0.085 0.011 -0.019 -0.011
C5 -0.821 0.208 0.474 0.008 -0.003 0.008
C6 -1.251 -1.231 0.639 0.006 -0.018 0.006
C7 -1.225 -1.969 -0.679 0.006 0.006 0.008
F8 -1.677 -3.262 -0.483 0.000 -0.013 0.002
N9 -1.059 0.899 1.789 0.006 0.004 0.003
O10 -0.083 1.436 2.236 -0.005 -0.001 0.004
H11 2.683 0.619 -1.196 0.934 -2.984 -2.092
H12 2.936 1.316 0.321 -0.021 0.057 0.050
H13 2.741 2.330 -1.127 -0.024 0.028 0.049
H14 -1.448 0.757 -0.231 -0.009 0.005 -0.009
H15 -2.262 -1.245 1.044 -0.004 0.005 0.006
H16 -0.591 -1.725 1.354 -0.007 0.007 -0.009
H17 -1.881 -1.494 -1.409 -0.016 0.009 -0.012
H18 -0.217 -2.025 -1.085 0.012 -0.001 -0.001